# Computed vibrations of CS(=O)(=O)c1ccc(C(N)=O)o1, C6H7NO4S (isolated molecules, harmonic)

Frequencies (harmonic, cm-1): 41, 64, 98, 105, 177, 198, 219, 281, 294, 314, 326, 406, 425, 501, 527, 545, 578, 620, 656, 674, 769, 782, 844, 912, 948, 962, 979, 983, 1028, 1101, 1152, 1183, 1220, 1247, 1354, 1374, 1387, 1398, 1460, 1462, 1545, 1616, 1644, 1767, 3061, 3166, 3179, 3274, 3284, 3604, 3742
Zero-point energy: 85.0 kcal/mol
Entropy at 298.15 K (vibrations below 60 cm^-1 counted as 60): 449.0 J/(mol K)
Rotational constants (GHz): 1.996, 0.472, 0.418